**Calculated enthalpies of homolysis (isolated molecules, 298.15 K, some bonds left out, from a machine-learned potential, ±0.03 eV)**

CC(=O)c1cccc(C(=O)NC[N+](=O)[O-])c1:

bond	radicals formed	enthalpy of homolysis (eV)
C-C	methyl radical, [CH3] + O=[C]c1cccc(C(=O)NC[N+](=O)[O-])c1	3.727
C-C	acetyl radical, C[C]=O + O=C(NC[N+](=O)[O-])c1c[c]ccc1	4.266
C-C	CC(=O)c1c[c]ccc1 + O=[C]NC[N+](=O)[O-]	4.515
C-N	CC(=O)c1cccc([C]=O)c1 + [NH]C[N+](=O)[O-]	4.168
C-N	CC(=O)c1cccc(C([NH])=O)c1 + [CH2][N+](=O)[O-]	4.150
C-H	[CH2]C(=O)c1cccc(C(=O)NC[N+](=O)[O-])c1 + hydrogen atom, [H]	4.190
C-H	CC(=O)c1[c]ccc(C(=O)NC[N+](=O)[O-])c1 + hydrogen atom, [H]	4.867
C-H	CC(=O)c1c[c]cc(C(=O)NC[N+](=O)[O-])c1 + hydrogen atom, [H]	4.915
C-H	CC(=O)c1cc[c]c(C(=O)NC[N+](=O)[O-])c1 + hydrogen atom, [H]	4.838
N-H	CC(=O)c1cccc(C(=O)[N]C[N+](=O)[O-])c1 + hydrogen atom, [H]	4.825
C-H	CC(=O)c1cccc(C(=O)N[CH][N+](=O)[O-])c1 + hydrogen atom, [H]	3.821
C-H	CC(=O)c1[c]c(C(=O)NC[N+](=O)[O-])ccc1 + hydrogen atom, [H]	4.817
C-N	[CH2]NC(=O)c1cccc(C(C)=O)c1 + O=[N+][O-]	2.375

COC(=O)CNc1cccc([N+](=O)[O-])c1:

bond	radicals formed	enthalpy of homolysis (eV)
C-O	methoxy radical, C[O] + O=[C]CNc1cccc([N+](=O)[O-])c1	4.447
C-C	CO[C]=O + [CH2]Nc1cccc([N+](=O)[O-])c1	3.708
C-N	[CH2]C(=O)OC + [NH]c1cccc([N+](=O)[O-])c1	3.127
C-N	COC(=O)C[NH] + O=[N+]([O-])c1c[c]ccc1	4.454
C-H	[CH2]OC(=O)CNc1cccc([N+](=O)[O-])c1 + hydrogen atom, [H]	4.339
C-H	COC(=O)[CH]Nc1cccc([N+](=O)[O-])c1 + hydrogen atom, [H]	3.500
N-H	COC(=O)C[N]c1cccc([N+](=O)[O-])c1 + hydrogen atom, [H]	4.032
C-H	COC(=O)CNc1[c]ccc([N+](=O)[O-])c1 + hydrogen atom, [H]	4.935
C-H	COC(=O)CNc1c[c]cc([N+](=O)[O-])c1 + hydrogen atom, [H]	4.910
C-H	COC(=O)CNc1cc[c]c([N+](=O)[O-])c1 + hydrogen atom, [H]	5.055
C-H	COC(=O)CNc1[c]c([N+](=O)[O-])ccc1 + hydrogen atom, [H]	5.014
C-N	COC(=O)CNc1c[c]ccc1 + O=[N+][O-]	3.225